Calculated isomers (gas phase, 298.15 K):

C6H11NO3 (±0.8 kJ/mol)

| isomer | relative enthalpy (kJ/mol) |
| --- | --- |
| NCCO/C=C\CC(=O)O | 0.0 |
| NCCO/C=C/CC(=O)O | 3.3 |

C11H13N3O2S2 (±3 kJ/mol)

| isomer | relative enthalpy (kJ/mol) |
| --- | --- |
| NCc1cscc1NS(=O)(=O)c1cccc(N)c1 | 0.0 |
| CC(C)c1nc(S(=O)(=O)Nc2cccnc2)cs1 | 17.1 |
| COc1cnc([C@H](S)c2csnc2CCO)nc1 | 63.8 |
| Cc1ccsc1NS(=O)(=O)c1ccccc1NN | 98.5 |
| CO[C@](CCc1ccsc1)(C(C)=O)c1nnns1 | 174.6 |

C8H13ClN8OS (±1.2 kJ/mol)

| isomer | relative enthalpy (kJ/mol) |
| --- | --- |
| C[C@](Cl)(CN)[C@@](O)(CNc1nncs1)c1nn[nH]n1 | 0.0 |
| C[C@](Cl)(CN)[C@](O)(CNc1nncs1)c1nn[nH]n1 | 11.8 |

C14H18N4O2S (±4 kJ/mol)

| isomer | relative enthalpy (kJ/mol) |
| --- | --- |
| NC(=O)c1cncc(NC(=O)[C@]23CCN[C@@H]2CCSC3)c1 | 0.0 |
| CCO[C@H]1Cc2ncccc2C[C@@H](S)[C@H]1Oc1ncn[nH]1 | 155.0 |
| O=S(=O)(Nc1cn[nH]c1)c1ccc2c(n1)CCCCCC2 | 164.0 |
| NC[C@]1(N)CNCc2csc(O[C@H]3CCc4ncoc43)c21 | 241.5 |